Computed bond dissociation enthalpy by substituent (isolated molecules, 298.15 K, ±2 kJ/mol):

substituent,molecule,product,bond dissociation enthalpy (kJ/mol)
aminomethyl,COC(=O)CSCCN,COC(=O)[CH]SCCN + [H],357.3
acetyl,COC(=O)CSCC(C)=O,COC(=O)[CH]SCC(C)=O + [H],359.5
isopropyl,COC(=O)CSCC(C)C,COC(=O)[CH]SCC(C)C + [H],361.6
trifluoromethyl,COC(=O)CSCC(F)(F)F,COC(=O)[CH]SCC(F)(F)F + [H],366.2
nitro,COC(=O)CSC[N+](=O)[O-],COC(=O)[CH]SC[N+](=O)[O-] + [H],372.9

substituent,molecule,product,bond dissociation enthalpy (kJ/mol)
methylthio,CSC(NC(=O)c1ccccc1)N(C)C,CSC([N]C(=O)c1ccccc1)N(C)C + [H],423.4
aminomethyl,CN(C)C(CN)NC(=O)c1ccccc1,CN(C)C(CN)[N]C(=O)c1ccccc1 + [H],443.9
formyl,CN(C)C(C=O)NC(=O)c1ccccc1,CN(C)C(C=O)[N]C(=O)c1ccccc1 + [H],451.8
nitro,CN(C)C(NC(=O)c1ccccc1)[N+](=O)[O-],CN(C)C([N]C(=O)c1ccccc1)[N+](=O)[O-] + [H],451.9
acetyl,CC(=O)C(NC(=O)c1ccccc1)N(C)C,CC(=O)C([N]C(=O)c1ccccc1)N(C)C + [H],453.1